Calculated enthalpies of isomers (isolated molecules, 298.15 K)

C6H10ClF3O (±2 kJ/mol)

isomer: ΔH relative to the lowest isomer listed (kJ/mol)
- OCC[C@@H](Cl)CCC(F)(F)F: 0
- CC(C)[C@@H](Cl)COC(F)(F)F: 1
- COC[C@@H](Cl)CCC(F)(F)F: 41

C5H9NS2 (±0.8 kJ/mol)

- C1N[C@@H]2SCC[C@@H]2S1: 0
- C1C[C@H]2SCN[C@@H]2S1: 35

C14H23F3OS (±1.2 kJ/mol)

- CC(C)[C@@H]1CCS[C@@H]2OC[C@H](C(F)(F)F)CC[C@@H]2C1: 0
- CC(C)[C@@H]1CCS[C@@H]2OC[C@@H](C(F)(F)F)CC[C@@H]2C1: 4
- CC(C)[C@@H]1CCS[C@@H]2OC[C@H](C(F)(F)F)CC[C@H]2C1: 10
- CC(C)[C@@H]1CCS[C@@H]2OC[C@@H](C(F)(F)F)CC[C@H]2C1: 13